Computed reaction enthalpies from bond strengths (isolated molecules, 298.15 K, bond dissociation enthalpies in kJ/mol, machine-learned potential, ±1.9 kJ/mol)

[C-]#[N+]CCC(=O)O + chloromethane (CCl) -> methane (C) + [C-]#[N+]CC(Cl)C(=O)O: ΔH 3 kJ/mol
  broken: H-C in [C-]#[N+]CCC(=O)O 404, C-Cl in chloromethane (CCl) 350
  formed: H-C in methane (C) 438, C-Cl in [C-]#[N+]CC(Cl)C(=O)O 313

NC=CCO + bromine (BrBr) -> OCBr + NC=CBr: ΔH -28 kJ/mol
  broken: C-C in NC=CCO 419, Br-Br in bromine (BrBr) 192
  formed: C-Br in OCBr 287, C-Br in NC=CBr 352